Reaction enthalpies from bond strengths, calculated (isolated molecules, 298.15 K, bond dissociation enthalpies in kcal/mol, machine-learned potential, ±0.6 kcal/mol)

O=NOCC(=O)NCCc1ccccc1 + hydrogen peroxide (OO) -> ONCCc1ccccc1 + O=NOCC(=O)O: ΔH -21.9 kcal/mol
  broken: N-C in O=NOCC(=O)NCCc1ccccc1 101.4, O-O in hydrogen peroxide (OO) 50.1
  formed: N-O in ONCCc1ccccc1 64.3, C-O in O=NOCC(=O)O 109.1

COS(=O)(=O)OCC(F)F + hydrogen ([H][H]) -> FCF + dimethyl sulfate (COS(=O)(=O)OC): ΔH -4.8 kcal/mol
  broken: C-C in COS(=O)(=O)OCC(F)F 93.9, H-H in hydrogen ([H][H]) 104.1
  formed: C-H in FCF 101.6, C-H in dimethyl sulfate (COS(=O)(=O)OC) 101.2